Computed vibrations (isolated molecules, harmonic):

COC[C@@H]1C[C@@H]1/C=C\C(C)=O, C9H14O2:

Vibrational wavenumbers, cm⁻¹: 25, 34, 58, 92, 124, 141, 167, 197, 243, 269, 302, 349, 398, 436, 481, 544, 622, 694, 760, 796, 818, 867, 907, 956, 985, 997, 1006, 1021, 1036, 1045, 1061, 1145, 1162, 1171, 1182, 1202, 1211, 1231, 1240, 1281, 1291, 1348, 1383, 1390, 1451, 1470, 1481, 1483, 1484, 1500, 1505, 1514, 1530, 1663, 1746, 2975, 2991, 3005, 3041, 3044, 3110, 3141, 3143, 3146, 3165, 3174, 3175, 3234, 3244
Zero-point energy: 134.5 kcal/mol
Entropy at 298.15 K (vibrations below 60 cm^-1 counted as 60): 466.4 J/(mol K)
Rotational constants (GHz): 1.827, 0.528, 0.451

C#C[C@@]1(Br)[C@@H]2CC[C@@]21N(C(C)=O)C(C)=O, C11H12BrNO2:

Vibrational wavenumbers, cm⁻¹: 29, 61, 73, 92, 111, 137, 164, 179, 187, 197, 240, 243, 255, 339, 364, 391, 410, 421, 435, 477, 518, 558, 573, 617, 634, 646, 668, 678, 747, 785, 838, 891, 941, 959, 965, 984, 1034, 1050, 1057, 1066, 1074, 1093, 1123, 1172, 1219, 1232, 1254, 1271, 1286, 1307, 1342, 1404, 1411, 1414, 1460, 1468, 1475, 1481, 1494, 1497, 1758, 1778, 2178, 3061, 3072, 3077, 3089, 3139, 3144, 3153, 3158, 3172, 3175, 3217, 3459
Zero-point energy: 130.3 kcal/mol
Entropy at 298.15 K (vibrations below 60 cm^-1 counted as 60): 522.1 J/(mol K)
Rotational constants (GHz): 0.791, 0.362, 0.315

C#C[C@@]1(Br)[C@H]2CC[C@]21N(C(C)=O)C(C)=O, C11H12BrNO2:

Vibrational wavenumbers, cm⁻¹: 29, 57, 68, 89, 109, 127, 164, 175, 194, 199, 236, 246, 265, 296, 371, 375, 406, 425, 434, 450, 553, 571, 577, 620, 631, 645, 665, 673, 748, 796, 874, 884, 938, 962, 970, 982, 1007, 1045, 1054, 1056, 1067, 1106, 1134, 1147, 1224, 1230, 1248, 1266, 1283, 1307, 1326, 1404, 1412, 1422, 1460, 1469, 1476, 1481, 1494, 1499, 1760, 1778, 2170, 3062, 3072, 3072, 3085, 3139, 3139, 3154, 3155, 3172, 3174, 3224, 3459
Zero-point energy: 130.1 kcal/mol
Entropy at 298.15 K (vibrations below 60 cm^-1 counted as 60): 523.9 J/(mol K)
Rotational constants (GHz): 0.624, 0.436, 0.376

CC(=O)OCNC(=O)CCC#N, C7H10N2O3:

Vibrational wavenumbers, cm⁻¹: 41, 54, 70, 85, 98, 108, 154, 171, 236, 271, 337, 359, 377, 444, 515, 547, 588, 613, 657, 706, 737, 835, 844, 882, 962, 1001, 1017, 1035, 1054, 1078, 1113, 1153, 1191, 1245, 1260, 1297, 1332, 1359, 1386, 1409, 1440, 1476, 1481, 1487, 1490, 1492, 1548, 1766, 1786, 2297, 3065, 3072, 3079, 3116, 3128, 3136, 3147, 3181, 3198, 3630
Zero-point energy: 109.6 kcal/mol
Entropy at 298.15 K (vibrations below 60 cm^-1 counted as 60): 472.3 J/(mol K)
Rotational constants (GHz): 1.311, 0.731, 0.559